**Computed electron affinities of radicals (gas phase, 298.15 K, from a machine-learned potential, ±0.03 eV)**

{"radical": "C[N]N(CN(C)c1cccc(P(C)C)c1B(O)O)c1nnon1", "anion": "C[N-]N(CN(C)c1cccc(P(C)C)c1B(O)O)c1nnon1", "electron_affinity_ev": 1.160}
{"radical": "CC(=O)COC(=O)c1cccc(C[NH])c1", "anion": "CC(=O)COC(=O)c1cccc(C[NH-])c1", "electron_affinity_ev": 1.348}
{"radical": "NC(=O)[C]1CCCCC1Cc1ccccc1", "anion": "NC(=O)[C-]1CCCCC1Cc1ccccc1", "electron_affinity_ev": 1.453}
{"radical": "[NH]Cc1ccc2cc([N+](=O)[O-])oc2c1", "anion": "[NH-]Cc1ccc2cc([N+](=O)[O-])oc2c1", "electron_affinity_ev": 1.680}
{"radical": "[CH2]C(=O)NC=CCCC", "anion": "[CH2-]C(=O)NC=CCCC", "electron_affinity_ev": 1.823}
{"radical": "C#CC1N[C]1C(=O)O", "anion": "C#CC1N[C-]1C(=O)O", "electron_affinity_ev": 1.952}
{"radical": "CC(=O)[CH]OC(=O)c1cccc(CN)c1", "anion": "CC(=O)[CH-]OC(=O)c1cccc(CN)c1", "electron_affinity_ev": 2.019}
{"radical": "C=C(C)[C]1CCC(C(=O)OC)C1=O", "anion": "C=C(C)[C-]1CCC(C(=O)OC)C1=O", "electron_affinity_ev": 2.098}
{"radical": "[CH2]C(=O)COC(=O)c1cccc(CN)c1", "anion": "[CH2-]C(=O)COC(=O)c1cccc(CN)c1", "electron_affinity_ev": 2.225}
{"radical": "CCCC=C[N]C(C)=O", "anion": "CCCC=C[N-]C(C)=O", "electron_affinity_ev": 2.394}
{"radical": "C=C(C)C1CC[C](C(=O)OC)C1=O", "anion": "C=C(C)C1CC[C-](C(=O)OC)C1=O", "electron_affinity_ev": 2.700}
{"radical": "CC(C)(C)C1=C[N]c2cc(C(=O)O)ccc21", "anion": "CC(C)(C)c1c[n-]c2cc(C(=O)O)ccc12", "electron_affinity_ev": 2.814}
{"radical": "[NH]C(=O)C1CCCCC1Cc1ccccc1", "anion": "[NH-]C(=O)C1CCCCC1Cc1ccccc1", "electron_affinity_ev": 3.114}
{"radical": "CC(C)(C)c1c[nH]c2cc(C([O])=O)ccc12", "anion": "CC(C)(C)c1c[nH]c2cc(C(=O)[O-])ccc12", "electron_affinity_ev": 3.488}
{"radical": "CC(C)CCc1cccc(C([O])=O)c1", "anion": "CC(C)CCc1cccc(C(=O)[O-])c1", "electron_affinity_ev": 3.603}
{"radical": "[C]#CC1NC1C(=O)O", "anion": "[C-]#CC1NC1C(=O)O", "electron_affinity_ev": 3.698}
{"radical": "CNN(CN(C)c1cccc(P(C)C)c1B([O])O)c1nnon1", "anion": "CNN(CN(C)c1cccc(P(C)C)c1B([O-])O)c1nnon1", "electron_affinity_ev": 3.825}
{"radical": "C#CC1NC1C([O])=O", "anion": "C#CC1NC1C(=O)[O-]", "electron_affinity_ev": 4.006}
{"radical": "CC(C)CC(C)(COC(=O)C1=C[N]N=N1)c1ccnnc1", "anion": "CC(C)CC(C)(COC(=O)c1c[n-]nn1)c1ccnnc1", "electron_affinity_ev": 4.337}